Geometry and vibrations (computed, gas phase, Å, at the energy minimum):

CCOc1nc(C(C)(C)C)ccc1O[C@H]1NCCC[C@H]1/C=N/O, C17H27N3O3:

Frequencies (harmonic, cm-1): 10, 30, 31, 46, 64, 75, 87, 99, 106, 120, 137, 157, 183, 192, 226, 235, 256, 267, 275, 283, 307, 314, 323, 325, 329, 348, 366, 372, 395, 420, 430, 460, 461, 489, 505, 520, 578, 584, 608, 633, 661, 706, 711, 766, 787, 819, 827, 832, 847, 859, 889, 903, 912, 928, 943, 949, 957, 964, 969, 974, 986, 990, 1009, 1051, 1051, 1078, 1082, 1105, 1131, 1143, 1144, 1165, 1170, 1187, 1193, 1204, 1234, 1236, 1246, 1269, 1273, 1284, 1290, 1299, 1304, 1307, 1344, 1352, 1361, 1374, 1383, 1388, 1391, 1395, 1396, 1424, 1426, 1432, 1447, 1450, 1483, 1488, 1494, 1494, 1496, 1497, 1501, 1505, 1507, 1510, 1512, 1522, 1531, 1531, 1628, 1638, 1702, 3018, 3027, 3028, 3032, 3037, 3039, 3048, 3053, 3056, 3074, 3086, 3088, 3094, 3097, 3100, 3102, 3108, 3109, 3124, 3127, 3130, 3132, 3134, 3185, 3226, 3544, 3845
Zero-point energy: 270.9 kcal/mol
Entropy at 298.15 K (vibrations below 60 cm^-1 counted as 60): 675.5 J/(mol K)
Rotational constants (GHz): 0.364, 0.157, 0.117

50
CCOc1nc(C(C)(C)C)ccc1O[C@H]1NCCC[C@H]1/C=N/O C17H27N3O3
C -0.28 0.50 -2.60
O 1.19 -0.19 1.19
H -1.49 -0.65 -5.61
C 0.40 -0.84 4.58
H -2.93 0.56 -3.17
O 5.12 2.00 2.32
C -1.00 -0.73 -4.63
H 2.08 -1.42 3.35
H 1.67 1.54 3.97
N 3.87 1.99 2.97
H -1.62 -0.85 3.83
N -0.49 0.52 2.77
O -1.14 -1.33 0.30
H 0.34 -1.81 5.07
C 1.38 0.91 -0.93
C 0.79 0.77 2.20
H 0.17 -0.07 5.32
C -0.61 -0.77 3.44
C 0.71 0.08 -0.06
C -0.92 0.65 -3.97
H -0.44 -1.60 2.75
H 3.65 0.19 2.01
H 0.89 1.21 -5.05
C -2.33 1.21 -3.80
H 5.51 2.82 2.64
H -1.58 -1.41 -4.01
C 0.89 1.13 -2.22
H 1.42 1.78 -2.89
H -0.01 -1.15 -4.78
H 0.78 1.75 1.73
H -3.03 -1.21 -0.54
C -2.86 -2.83 0.90
N -0.95 -0.32 -1.76
C -0.12 1.59 -4.88
H -2.04 -2.56 -1.09
H -3.75 -3.35 0.55
C 3.23 0.93 2.68
H -1.21 0.62 2.06
C -0.48 -0.52 -0.55
H -2.13 -3.57 1.21
H 2.54 -0.61 4.84
C 1.88 0.72 3.28
H -3.13 -2.22 1.76
H 2.30 1.38 -0.59
H -0.61 1.66 -5.84
C 1.81 -0.61 4.03
C -2.31 -1.97 -0.21
H -2.30 2.20 -3.34
H -2.82 1.31 -4.77
H -0.05 2.59 -4.46

CCOc1nc(C(C)(C)CCSC2CCNCC2)n(CN)n1, C15H29N5OS:

Frequencies (harmonic, cm-1): 16, 28, 32, 48, 52, 60, 88, 89, 113, 125, 129, 146, 166, 204, 217, 232, 240, 242, 252, 258, 274, 304, 312, 327, 334, 346, 363, 377, 379, 387, 426, 433, 468, 478, 544, 557, 581, 612, 704, 726, 736, 762, 778, 782, 799, 811, 816, 818, 863, 878, 888, 916, 936, 939, 942, 966, 976, 1001, 1015, 1028, 1036, 1041, 1055, 1072, 1074, 1102, 1115, 1134, 1139, 1142, 1150, 1156, 1182, 1187, 1190, 1213, 1246, 1247, 1258, 1274, 1284, 1292, 1305, 1316, 1330, 1334, 1346, 1353, 1363, 1371, 1378, 1383, 1392, 1397, 1402, 1404, 1422, 1430, 1448, 1467, 1474, 1480, 1483, 1489, 1492, 1493, 1497, 1499, 1500, 1501, 1505, 1508, 1517, 1530, 1539, 1549, 1596, 1653, 3015, 3018, 3020, 3026, 3030, 3032, 3035, 3040, 3050, 3054, 3060, 3070, 3076, 3079, 3084, 3091, 3092, 3100, 3103, 3108, 3114, 3131, 3132, 3134, 3139, 3165, 3496, 3502, 3584
Zero-point energy: 282.5 kcal/mol
Entropy at 298.15 K (vibrations below 60 cm^-1 counted as 60): 679.8 J/(mol K)
Rotational constants (GHz): 0.295, 0.198, 0.143

51
CCOc1nc(C(C)(C)CCSC2CCNCC2)n(CN)n1 C15H29N5OS
N -1.08 4.06 0.22
C -1.92 0.92 -0.01
H -1.68 -1.89 -2.80
C 2.57 -1.74 -1.06
H 4.35 -0.82 1.56
H -2.67 3.91 -1.22
O -0.97 0.02 -3.14
H 0.21 1.94 2.51
C -2.13 0.63 1.46
C -2.29 3.44 -0.31
C 3.58 -1.59 1.64
N -1.52 -0.05 -0.84
H 1.45 -1.74 1.47
C -1.37 0.60 -2.02
H 1.81 -2.52 -0.98
C -0.80 0.08 2.01
H -0.03 -1.60 -2.26
S 1.94 0.38 2.46
H -2.64 1.51 3.34
N -1.66 1.89 -2.00
H 2.89 0.27 -0.31
H -0.40 4.14 -0.52
H -3.60 2.13 2.01
C 3.91 -2.73 0.68
H -2.87 -1.36 0.98
C 0.36 1.05 1.89
N -2.02 2.07 -0.69
C -0.22 -1.84 -4.40
H 4.60 -1.68 -0.92
C 2.19 -0.56 -0.16
H -3.06 3.47 0.45
H 4.90 -3.13 0.89
H -0.04 -2.92 -4.38
C -3.18 -0.49 1.56
H 0.71 -1.34 -4.63
H 2.60 -1.42 -2.11
N 3.86 -2.35 -0.73
H -0.94 -1.62 -5.18
H -0.94 -0.19 3.06
H -1.29 4.99 0.54
H 0.48 1.41 0.87
H -4.15 -0.15 1.19
C -0.74 -1.39 -3.06
C -2.60 1.82 2.29
H 3.58 -1.95 2.67
H -1.92 2.67 2.22
H 1.20 -0.20 -0.44
H 3.20 -3.55 0.82
H -0.57 -0.83 1.46
H -3.30 -0.78 2.61
C 2.22 -0.98 1.30

CCOc1nc(/C(Cl)=C/[C@H]2CSN[C@]2([N+](=O)[O-])C(C)(C)C)no1, C13H19ClN4O4S:

Frequencies (harmonic, cm-1): 17, 35, 39, 48, 52, 61, 88, 95, 106, 113, 145, 164, 173, 192, 200, 225, 245, 252, 254, 281, 293, 314, 316, 329, 336, 347, 361, 386, 411, 414, 417, 458, 492, 513, 528, 552, 598, 612, 682, 692, 719, 740, 761, 775, 780, 816, 818, 846, 864, 892, 909, 920, 923, 946, 954, 961, 971, 989, 1018, 1034, 1055, 1058, 1077, 1108, 1128, 1148, 1150, 1158, 1188, 1199, 1242, 1263, 1271, 1277, 1287, 1310, 1345, 1365, 1375, 1384, 1396, 1403, 1406, 1410, 1429, 1436, 1452, 1491, 1493, 1495, 1497, 1502, 1509, 1515, 1518, 1527, 1532, 1558, 1598, 1655, 1684, 3038, 3042, 3045, 3058, 3072, 3073, 3095, 3115, 3116, 3120, 3121, 3127, 3130, 3134, 3139, 3141, 3150, 3226, 3505
Zero-point energy: 207.0 kcal/mol
Entropy at 298.15 K (vibrations below 60 cm^-1 counted as 60): 677.2 J/(mol K)
Rotational constants (GHz): 0.348, 0.125, 0.112

42
CCOc1nc(/C(Cl)=C/[C@H]2CSN[C@]2([N+](=O)[O-])C(C)(C)C)no1 C13H19ClN4O4S
C -0.54 -1.27 -1.54
C 1.90 -3.72 0.35
H 1.29 6.42 1.75
N -1.27 2.48 0.58
O 1.98 -0.05 -1.27
N -3.42 1.87 0.94
C 0.71 -2.10 -1.19
H 0.57 -0.64 1.20
H 0.08 6.20 3.01
N 0.68 -3.19 -2.12
H 2.26 -1.13 1.05
Cl -3.40 -0.77 -0.36
H 1.59 -4.59 -0.22
O -3.18 3.14 1.50
H 0.07 4.76 0.31
C -1.90 3.40 1.24
H -0.86 -3.91 -0.02
C -0.84 -0.02 -0.79
N 2.00 -1.24 -1.50
H -0.07 0.73 -0.69
C -0.06 4.81 1.39
H 2.87 -3.39 0.00
H 0.29 -0.25 -3.28
C -2.27 1.54 0.42
H 2.00 -4.02 1.40
H -1.26 -2.40 0.83
H 1.22 -1.89 2.25
O -1.46 4.55 1.68
H -1.36 -1.98 -1.39
H -0.38 -3.68 1.67
C -2.04 0.28 -0.27
C -0.44 -1.03 -3.05
C -0.50 -3.18 0.70
C 0.85 -2.60 0.27
H -1.41 -0.77 -3.47
H 0.53 4.03 1.85
H -0.38 6.93 1.47
C 0.25 6.18 1.94
O 2.97 -1.85 -1.92
C 1.25 -1.49 1.24
S 0.07 -2.65 -3.68
H 1.63 -3.51 -2.26